# Conformers of C/N=C\COC (calculated, isolated molecules, atoms numbered as in the SMILES, hydrogens last, ±0.1 kcal/mol)

conformer: shape | relative energy (kcal/mol)
- 1: N2-C3-C4-O5 -177°; C3-C4-O5-C6 -180° | 0.00
- 2: N2-C3-C4-O5 -50°; C3-C4-O5-C6 -63° | 1.41
- 3: N2-C3-C4-O5 -65°; C3-C4-O5-C6 -64° | 2.28